# Enthalpies of isomers of C5H13N3, calculated (gas phase, 298.15 K, ±1.5 kJ/mol)

isomer	relative enthalpy (kJ/mol)
NCC1NCCCN1	0.0
NCC1CNCNC1	17.2
N[C@@H]1CCNCNC1	24.9